Distorted molecules, computed positions (bohr) and forces (hartree/bohr, ±0.00018). Atoms in the order of the SMILES, hydrogens last

CS/C(C)=C\C(N)=O

Energy above the relaxed shape: 0.0094 hartree

| atom | x (bohr) | y (bohr) | z (bohr) | Fx (hartree/bohr) | Fy (hartree/bohr) | Fz (hartree/bohr) |
| --- | --- | --- | --- | --- | --- | --- |
| C1 | 2.921 | -3.870 | 0.533 | -0.0338 | 0.0149 | 0.0348 |
| S2 | 2.270 | -0.543 | 1.355 | -0.0068 | -0.0095 | -0.0027 |
| C3 | -0.943 | -0.190 | 0.435 | -0.0047 | 0.0173 | -0.0031 |
| C4 | -2.675 | -2.421 | 0.824 | 0.0270 | -0.0017 | -0.0561 |
| C5 | -1.929 | 2.057 | -0.377 | 0.0242 | -0.0159 | 0.0077 |
| C6 | -0.736 | 4.565 | -0.944 | 0.0013 | -0.0095 | -0.0019 |
| N7 | 1.850 | 4.760 | -1.041 | -0.0325 | -0.0093 | 0.0077 |
| O8 | -2.150 | 6.336 | -1.368 | 0.0057 | 0.0028 | 0.0008 |
| H9 | 1.720 | -5.141 | 1.715 | 0.0122 | 0.0098 | -0.0120 |
| H10 | 2.572 | -4.080 | -1.408 | -0.0015 | -0.0081 | -0.0244 |
| H11 | 4.843 | -4.061 | 1.019 | 0.0220 | -0.0070 | 0.0025 |
| H12 | -2.127 | -3.992 | -0.504 | -0.0058 | 0.0143 | 0.0123 |
| H13 | -4.557 | -1.902 | 0.389 | -0.0190 | 0.0051 | -0.0024 |
| H14 | -2.528 | -3.120 | 2.627 | 0.0019 | -0.0162 | 0.0451 |
| H15 | -3.927 | 2.099 | -0.660 | -0.0093 | 0.0023 | -0.0014 |
| H16 | 2.909 | 3.210 | -0.919 | 0.0081 | -0.0037 | -0.0009 |
| H17 | 2.487 | 6.400 | -1.644 | 0.0109 | 0.0143 | -0.0059 |

COP(=O)(OC)c1ccc(C(F)(F)F)cc1

Energy above the relaxed shape: 0.3795 hartree

| atom | x (bohr) | y (bohr) | z (bohr) | Fx (hartree/bohr) | Fy (hartree/bohr) | Fz (hartree/bohr) |
| --- | --- | --- | --- | --- | --- | --- |
| C1 | -1.468 | 3.087 | -4.963 | 0.0869 | 0.0944 | -0.0378 |
| O2 | -1.623 | 4.189 | -2.661 | -0.0210 | -0.0799 | 0.1250 |
| P3 | -2.819 | 1.478 | -0.684 | -0.1255 | 0.1508 | -0.0271 |
| O4 | -5.249 | 0.505 | -1.724 | 0.0441 | -0.0169 | -0.0142 |
| O5 | -3.797 | 3.038 | 1.696 | 0.1397 | -0.0857 | -0.0090 |
| C6 | -5.486 | 4.768 | 2.125 | 0.1276 | 0.1776 | 0.0247 |
| C7 | -0.459 | -0.412 | 0.076 | 0.0967 | -0.0141 | 0.0471 |
| C8 | 2.029 | 0.278 | 1.493 | -0.1892 | 0.2282 | -0.0861 |
| C9 | 3.891 | -1.005 | 1.859 | 0.1724 | -0.1082 | 0.0204 |
| C10 | 3.768 | -3.641 | 1.350 | -0.1603 | -0.0009 | 0.0069 |
| C11 | 5.737 | -5.213 | 1.938 | 0.1040 | -0.1265 | -0.0076 |
| F12 | 7.503 | -4.604 | 3.634 | -0.0303 | 0.0040 | 0.0192 |
| F13 | 7.192 | -5.449 | -0.133 | 0.0013 | 0.0003 | -0.0226 |
| F14 | 5.064 | -7.938 | 2.333 | 0.0055 | 0.0683 | 0.0066 |
| C15 | 1.298 | -4.843 | 0.687 | 0.0582 | 0.0806 | -0.0533 |
| C16 | -0.766 | -2.757 | -0.739 | 0.1211 | -0.0742 | 0.0979 |
| H17 | -1.325 | 5.030 | -5.890 | 0.0219 | -0.0332 | -0.0242 |
| H18 | 0.017 | 1.709 | -5.303 | 0.0042 | 0.0030 | -0.0005 |
| H19 | -3.112 | 2.627 | -5.588 | -0.1061 | -0.0513 | -0.0374 |
| H20 | -5.221 | 5.334 | 4.042 | -0.0164 | 0.0016 | 0.0157 |
| H21 | -5.139 | 6.738 | 0.983 | -0.0055 | -0.0457 | 0.0197 |
| H22 | -6.948 | 4.079 | 1.574 | -0.1972 | -0.0648 | -0.0495 |
| H23 | 2.380 | 2.936 | 1.307 | -0.0153 | -0.0864 | 0.0156 |
| H24 | 5.799 | -0.232 | 2.253 | -0.0187 | -0.0031 | 0.0045 |
| H25 | 1.629 | -6.837 | 0.146 | -0.0219 | 0.0119 | 0.0060 |
| H26 | -2.243 | -3.794 | -1.186 | -0.0764 | -0.0298 | -0.0401 |